Computed heats of reaction (isolated molecules, 298.15 K, from a machine-learned potential, ±3 kJ/mol):

reaction,type,reaction enthalpy (kJ/mol),Gibbs energy of reaction (kJ/mol)
CCC=NCC + FC(F)F ⇌ CCC=NCC(F)(F)F + C,reverse of the exchange of groups with methane,-31,-24